Conformers (calculated, gas phase, atoms numbered as in the SMILES, hydrogens last, machine-learned potential, ±0.1 kcal/mol)

**CC(=O)N[C@@H]1CC[C@H]([N+](=O)[O-])C[C@@H]1C(C)C**

| conformer | shape | ΔE (kcal/mol) |
| --- | --- | --- |
| 1 | C1-C2-N4-C5 177°; C2-N4-C5-C6 -83°; C7-C8-N9-O10 -65°; C12-C13-C14-C15 -174°; N4 on C5 axial; N9 on C8 equatorial; C14 on C13 equatorial | 0.00 |
| 2 | C1-C2-N4-C5 -179°; C2-N4-C5-C6 -83°; C7-C8-N9-O10 116°; C12-C13-C14-C15 -54°; N4 on C5 axial; N9 on C8 equatorial; C14 on C13 equatorial | 1.60 |
| 3 | C1-C2-N4-C5 175°; C2-N4-C5-C6 -80°; C7-C8-N9-O10 114°; C12-C13-C14-C15 79°; N4 on C5 axial; N9 on C8 equatorial; C14 on C13 equatorial | 2.03 |
| 4 | C1-C2-N4-C5 179°; C2-N4-C5-C6 -87°; C7-C8-N9-O10 114°; C12-C13-C14-C15 82°; N4 on C5 axial; N9 on C8 equatorial; C14 on C13 equatorial | 2.05 |
| 5 | C1-C2-N4-C5 -8°; C2-N4-C5-C6 -87°; C7-C8-N9-O10 118°; C12-C13-C14-C15 -178°; N4 on C5 axial; N9 on C8 equatorial; C14 on C13 equatorial | 3.48 |

**CC(=O)O[C@@H]1CC[C@@H](C(C)(C)C)[C@@H](C(C)=O)C1**

| conformer | shape | ΔE (kcal/mol) |
| --- | --- | --- |
| 1 | C1-C2-O4-C5 179°; C2-O4-C5-C6 -160°; C7-C8-C9-C10 176°; C8-C13-C14-C15 -140°; O4 on C5 equatorial; C9 on C8 equatorial; C14 on C13 axial | 0.00 |
| 2 | C1-C2-O4-C5 -179°; C2-O4-C5-C6 -81°; C7-C8-C9-C10 -179°; C8-C13-C14-C15 -130°; O4 on C5 equatorial; C9 on C8 equatorial; C14 on C13 axial | 0.44 |
| 3 | C1-C2-O4-C5 180°; C2-O4-C5-C6 -156°; C7-C8-C9-C10 56°; C8-C13-C14-C15 77°; O4 on C5 equatorial; C9 on C8 equatorial; C14 on C13 axial | 1.83 |
| 4 | C1-C2-O4-C5 -180°; C2-O4-C5-C6 64°; C7-C8-C9-C10 -178°; C8-C13-C14-C15 -130°; O4 on C5 equatorial; C9 on C8 equatorial; C14 on C13 axial | 2.44 |
| 5 | C1-C2-O4-C5 -180°; C2-O4-C5-C6 -83°; C7-C8-C9-C10 -65°; C8-C13-C14-C15 74°; O4 on C5 equatorial; C9 on C8 equatorial; C14 on C13 axial | 2.60 |

**CC(=O)O[C@@H]1CC[C@@H](C(C)(C)C)[C@H](C(C)=O)C1**

| conformer | shape | ΔE (kcal/mol) |
| --- | --- | --- |
| 1 | C1-C2-O4-C5 -178°; C2-O4-C5-C6 -159°; C7-C8-C9-C10 -55°; C8-C13-C14-C15 136°; O4 on C5 equatorial; C9 on C8 equatorial; C14 on C13 equatorial | 0.00 |
| 2 | C1-C2-O4-C5 180°; C2-O4-C5-C6 -82°; C7-C8-C9-C10 -171°; C8-C13-C14-C15 135°; O4 on C5 equatorial; C9 on C8 equatorial; C14 on C13 equatorial | 0.37 |
| 3 | C1-C2-O4-C5 180°; C2-O4-C5-C6 -158°; C7-C8-C9-C10 -168°; C8-C13-C14-C15 172° | 2.39 |
| 4 | C1-C2-O4-C5 180°; C2-O4-C5-C6 64°; C7-C8-C9-C10 -44°; C8-C13-C14-C15 -67°; O4 on C5 equatorial; C9 on C8 equatorial; C14 on C13 equatorial | 2.75 |

**CC(=O)O[C@@H]1CC[C@@H](F)[C@@H](C(=O)O)C1**

| conformer | shape | ΔE (kcal/mol) |
| --- | --- | --- |
| 1 | C1-C2-O4-C5 -180°; C2-O4-C5-C6 -156°; C8-C10-C11-O12 124°; C10-C11-O13-H25 179°; O4 on C5 axial; F9 on C8 axial; C11 on C10 equatorial | 0.00 |
| 2 | C1-C2-O4-C5 -180°; C2-O4-C5-C6 -82°; C8-C10-C11-O12 -45°; C10-C11-O13-H25 179°; O4 on C5 axial; F9 on C8 axial; C11 on C10 equatorial | 0.50 |
| 3 | C1-C2-O4-C5 179°; C2-O4-C5-C6 -156°; C8-C10-C11-O12 -45°; C10-C11-O13-H25 179°; O4 on C5 axial; F9 on C8 axial; C11 on C10 equatorial | 0.61 |
| 4 | C1-C2-O4-C5 180°; C2-O4-C5-C6 -160°; C8-C10-C11-O12 46°; C10-C11-O13-H25 -177°; O4 on C5 equatorial; F9 on C8 equatorial; C11 on C10 axial | 2.17 |
| 5 | C1-C2-O4-C5 -180°; C2-O4-C5-C6 -81°; C8-C10-C11-O12 65°; C10-C11-O13-H25 180°; O4 on C5 equatorial; F9 on C8 equatorial; C11 on C10 axial | 2.34 |

**CC(=O)O[C@@H]1CC[C@H](F)[C@H](C(=O)O)C1**

| conformer | shape | ΔE (kcal/mol) |
| --- | --- | --- |
| 1 | C1-C2-O4-C5 -179°; C2-O4-C5-C6 -157°; C8-C10-C11-O12 45°; C10-C11-O13-H25 -179°; O4 on C5 equatorial; F9 on C8 axial; C11 on C10 equatorial | 0.00 |
| 2 | C1-C2-O4-C5 179°; C2-O4-C5-C6 -81°; C8-C10-C11-O12 41°; C10-C11-O13-H25 -179°; O4 on C5 equatorial; F9 on C8 axial; C11 on C10 equatorial | 0.05 |
| 3 | C1-C2-O4-C5 179°; C2-O4-C5-C6 64°; C8-C10-C11-O12 -130°; C10-C11-O13-H25 180°; O4 on C5 equatorial; F9 on C8 axial; C11 on C10 equatorial | 2.81 |
| 4 | C1-C2-O4-C5 179°; C2-O4-C5-C6 -157°; C8-C10-C11-O12 138°; C10-C11-O13-H25 4°; O4 on C5 equatorial; F9 on C8 axial; C11 on C10 equatorial | 3.05 |
| 5 | C1-C2-O4-C5 -179°; C2-O4-C5-C6 64°; C8-C10-C11-O12 36°; C10-C11-O13-H25 -179°; O4 on C5 equatorial; F9 on C8 axial; C11 on C10 equatorial | 3.39 |

**CC(=O)O[C@@H]1CC[C@H](N(C)C)C[C@@H]1C(N)=O**

| conformer | shape | ΔE (kcal/mol) |
| --- | --- | --- |
| 1 | C1-C2-O4-C5 175°; C2-O4-C5-C6 -121°; C7-C8-N9-C10 -72°; C12-C13-C14-N15 -155°; C13-C14-N15-H35 178°; O4 on C5 axial; N9 on C8 equatorial; C14 on C13 equatorial; hydrogen bond N15-H···O3 2.08 Å | 0.00 |
| 2 | C1-C2-O4-C5 174°; C2-O4-C5-C6 -122°; C7-C8-N9-C10 60°; C12-C13-C14-N15 -152°; C13-C14-N15-H35 178°; O4 on C5 axial; N9 on C8 equatorial; C14 on C13 equatorial; hydrogen bond N15-H···O3 2.06 Å | 0.12 |
| 3 | C1-C2-O4-C5 -177°; C2-O4-C5-C6 -82°; C7-C8-N9-C10 179°; C12-C13-C14-N15 -2°; C13-C14-N15-H35 -174°; O4 on C5 axial; N9 on C8 equatorial; C14 on C13 equatorial | 1.49 |
| 4 | C1-C2-O4-C5 180°; C2-O4-C5-C6 -80°; C7-C8-N9-C10 177°; C12-C13-C14-N15 -67°; C13-C14-N15-H35 -176°; O4 on C5 axial; N9 on C8 equatorial; C14 on C13 equatorial | 1.65 |
| 5 | C1-C2-O4-C5 179°; C2-O4-C5-C6 -81°; C7-C8-N9-C10 73°; C12-C13-C14-N15 -59°; C13-C14-N15-H35 -18°; O4 on C5 axial; N9 on C8 equatorial; C14 on C13 equatorial | 1.84 |